## Calculated reaction thermochemistry (gas phase, 298.15 K, from a machine-learned potential, ±3 kJ/mol)

| reaction | type | heat of reaction (kJ/mol) | ΔG (kJ/mol) |
| --- | --- | --- | --- |
| NC=CC=CCN + chlorine (ClCl) ⇌ NC=CC=CC(N)Cl + hydrogen chloride (Cl) | chlorination of a saturated carbon | -150 | -147 |
| NC=CC=CCN + hydrogen chloride (Cl) ⇌ NC=CCC(Cl)CN | addition of hydrogen chloride to the C=C bond | -52 | -6 |
| Cc1cccc(CCC(=O)O)c1 + chlorine (ClCl) ⇌ O=C(O)CCc1cccc(CCl)c1 + hydrogen chloride (Cl) | chlorination of a saturated carbon | -115 | -110 |
| Cc1cccc(CCC(=O)O)c1 + nitric acid (O[N+](=O)[O-]) ⇌ Cc1cc(CCC(=O)O)ccc1[N+](=O)[O-] + water (O) | nitration of the aromatic ring with nitric acid | -123 | -113 |